Calculated vibrations of CC[C@]1(C)C[C@H]2CCCO[C@H]2NCC[C@H]1S, C13H25NOS (gas phase, harmonic)

Vibrational wavenumbers, cm⁻¹: 71, 91, 100, 133, 136, 172, 191, 206, 219, 236, 251, 269, 282, 292, 306, 317, 357, 382, 401, 406, 420, 437, 465, 490, 510, 545, 585, 643, 678, 719, 761, 792, 822, 853, 873, 875, 888, 911, 920, 942, 947, 975, 989, 1013, 1032, 1035, 1053, 1064, 1071, 1091, 1097, 1122, 1142, 1158, 1178, 1199, 1207, 1225, 1239, 1244, 1264, 1272, 1291, 1302, 1319, 1326, 1336, 1347, 1358, 1365, 1368, 1375, 1381, 1386, 1390, 1406, 1411, 1413, 1416, 1433, 1476, 1485, 1490, 1492, 1492, 1497, 1502, 1508, 1510, 1514, 1516, 1519, 2698, 2932, 2986, 3018, 3020, 3026, 3027, 3033, 3037, 3040, 3042, 3049, 3055, 3071, 3072, 3076, 3080, 3085, 3090, 3102, 3110, 3111, 3118, 3121, 3553
Zero-point energy: 232.6 kcal/mol
Entropy at 298.15 K (vibrations below 60 cm^-1 counted as 60): 523.5 J/(mol K)
Rotational constants (GHz): 0.723, 0.358, 0.271